Bond dissociation enthalpies, calculated (gas phase, 298.15 K, machine-learned potential, ±2 kJ/mol)

C#CCC(N)(O)CC=O

bond,radicals formed,bond dissociation enthalpy (kJ/mol)
C-C,C#C[CH2] + N[C](O)CC=O,314
C-C,C#CC[C](N)O + [CH2]C=O,335
C-C,C#CCC([CH2])(N)O + [CH]=O (formyl radical),357
C-N,C#CC[C](O)CC=O + [NH2] (amino radical),368
C-H,C#CCC(N)(O)C[C]=O + [H] (hydrogen atom),378
C-H,C#C[CH]C(N)(O)CC=O + [H] (hydrogen atom),383
C-H,C#CCC(N)(O)[CH]C=O + [H] (hydrogen atom),392
C-O,C#CC[C](N)CC=O + [OH] (hydroxyl radical),397
N-H,C#CCC([NH])(O)CC=O + [H] (hydrogen atom),433
O-H,C#CCC(N)([O])CC=O + [H] (hydrogen atom),453
C-C,[C]#C + [CH2]C(N)(O)CC=O,529
C-H,[C]#CCC(N)(O)CC=O + [H] (hydrogen atom),557

OCCOc1cccc(Cc2ccccc2)c1

bond,radicals formed,bond dissociation enthalpy (kJ/mol)
C-O,[CH2]CO + [O]c1cccc(Cc2ccccc2)c1,284
C-H,OCCOc1cccc([CH]c2ccccc2)c1 + [H] (hydrogen atom),352
C-C,[CH2]O + [CH2]Oc1cccc(Cc2ccccc2)c1,359
C-C,OCCOc1c[c]ccc1 + [CH2]c1ccccc1 (benzyl radical),379
C-C,[CH2]c1cccc(OCCO)c1 + [c]1ccccc1 (phenyl radical),380
C-O,[OH] (hydroxyl radical) + [CH2]COc1cccc(Cc2ccccc2)c1,400
C-H,O[CH]COc1cccc(Cc2ccccc2)c1 + [H] (hydrogen atom),401
C-H,OC[CH]Oc1cccc(Cc2ccccc2)c1 + [H] (hydrogen atom),406
C-O,[O]CCO + [c]1cccc(Cc2ccccc2)c1,427
O-H,[O]CCOc1cccc(Cc2ccccc2)c1 + [H] (hydrogen atom),446
C-H,OCCOc1c[c]cc(Cc2ccccc2)c1 + [H] (hydrogen atom),469
C-H,OCCOc1cccc(Cc2[c]cccc2)c1 + [H] (hydrogen atom),469
C-H,OCCOc1cccc(Cc2c[c]ccc2)c1 + [H] (hydrogen atom),471
C-H,OCCOc1[c]c(Cc2ccccc2)ccc1 + [H] (hydrogen atom),471
C-H,OCCOc1cccc(Cc2cc[c]cc2)c1 + [H] (hydrogen atom),471
C-H,OCCOc1[c]ccc(Cc2ccccc2)c1 + [H] (hydrogen atom),473
C-H,OCCOc1cc[c]c(Cc2ccccc2)c1 + [H] (hydrogen atom),476